Enthalpies of homolysis (computed, gas phase, 298.15 K, ±0.5 kcal/mol)

**CC1(CCl)OCCO1**

bond: radicals formed | enthalpy of homolysis (kcal/mol)
C-C: methyl radical, [CH3] + ClC[C]1OCCO1 | 84.4
C-C: C[C]1OCCO1 + [CH2]Cl | 83.9
C-Cl: [CH2]C1(C)OCCO1 + chlorine atom, [Cl] | 85.8
C-H: [CH2]C1(CCl)OCCO1 + hydrogen atom, [H] | 103.8
C-H: CC1([CH]Cl)OCCO1 + hydrogen atom, [H] | 98.6
C-H: CC1(CCl)O[CH]CO1 + hydrogen atom, [H] | 95.5

**CCc1cc(C#N)no1**

C-C: methyl radical, [CH3] + [CH2]c1cc(C#N)no1 | 78.5
C-C: ethyl radical, [CH2]C + N#Cc1c[c]on1 | 113.3
C-C: CCc1c[c]no1 + [C]#N | 133.0
C-H: [CH2]Cc1cc(C#N)no1 + hydrogen atom, [H] | 102.7
C-H: C[CH]c1cc(C#N)no1 + hydrogen atom, [H] | 87.1
C-H: CCc1[c]c(C#N)no1 + hydrogen atom, [H] | 122.8

**C=CCC(=O)NCS**

C-C: vinyl radical, [CH]=C + [CH2]C(=O)NCS | 97.2
C-C: allyl radical, [CH2]C=C + O=[C]NCS | 74.7
C-N: C=CC[C]=O + [NH]CS | 97.4
C-N: C=CCC([NH])=O + [CH2]S | 92.0
C-S: [CH2]NC(=O)CC=C + sulfanyl radical, [SH] | 68.9
C-H: [CH]=CCC(=O)NCS + hydrogen atom, [H] | 111.8
C-H: C=[C]CC(=O)NCS + hydrogen atom, [H] | 108.2
C-H: C=C[CH]C(=O)NCS + hydrogen atom, [H] | 82.3
N-H: C=CCC(=O)[N]CS + hydrogen atom, [H] | 109.0
C-H: C=CCC(=O)N[CH]S + hydrogen atom, [H] | 93.1
S-H: C=CCC(=O)NC[S] + hydrogen atom, [H] | 88.5

**SCOCOCS**

C-S: sulfanyl radical, [SH] + [CH2]OCOCS | 72.7
C-O: [CH2]S + [O]COCS | 78.8
C-O: [O]CS + [CH2]OCS | 89.2
S-H: [S]COCOCS + hydrogen atom, [H] | 87.2
C-H: S[CH]OCOCS + hydrogen atom, [H] | 95.6
C-H: SCO[CH]OCS + hydrogen atom, [H] | 98.3